**Calculated geometry (isolated molecules, Å, at the energy minimum)**

20
C6H11FOSi
H 0.0316 -0.8820 -2.4280
H -1.5062 0.9829 0.1251
H 2.7441 -1.4343 1.0232
H -1.6433 0.6521 1.8592
O -0.2480 -0.4578 0.9317
H 2.4697 -2.2273 -1.2334
C 0.2062 2.9529 0.5528
C -0.9419 0.7828 1.0367
H 0.5765 1.8569 2.2506
C 0.4608 -0.5950 -0.2948
H 0.8847 3.7675 0.7543
H 0.9827 0.3409 -0.5371
Si 1.7683 -1.9244 0.0311
C -0.4188 -0.9773 -1.4459
C -1.6613 -1.4434 -1.3269
H -2.2356 -1.7219 -2.1978
C 0.0009 1.9044 1.3367
H -2.1229 -1.5501 -0.3553
F -0.4445 3.1098 -0.6127
H 1.0970 -3.1366 0.5307

Structure: C=C[C@H]([SiH3])OC/C=C\F